Conformers, calculated (gas phase, atoms numbered as in the SMILES, hydrogens last, ±0.4 kJ/mol)

CO/C(CC(N)=O)=N/Cc1ccc(C)cc1

conformer	shape	energy above the lowest (kJ/mol)
1	C1-O2-C3-C4 177°; O2-C3-C4-C5 -87°; C3-C4-C5-N6 56°; C4-C5-N6-H22 -9°; C3-N8-C9-C10 -109°	0.0
2	C1-O2-C3-C4 -178°; O2-C3-C4-C5 87°; C3-C4-C5-N6 -61°; C4-C5-N6-H22 173°; C3-N8-C9-C10 -84°	1.8
3	C1-O2-C3-C4 178°; O2-C3-C4-C5 -65°; C3-C4-C5-N6 -48°; C4-C5-N6-H22 -174°; C3-N8-C9-C10 -80°	1.8
4	C1-O2-C3-C4 -179°; O2-C3-C4-C5 79°; C3-C4-C5-N6 -39°; C4-C5-N6-H22 -2°; C3-N8-C9-C10 69°	4.2

CC(=O)CC(=O)OCBr

conformer	shape	energy above the lowest (kJ/mol)
1	C1-C2-C4-C5 40°; C2-C4-C5-O6 -105°; C4-C5-O7-C8 -176°; C5-O7-C8-Br9 83°	0.0
2	C1-C2-C4-C5 177°; C2-C4-C5-O6 99°; C4-C5-O7-C8 177°; C5-O7-C8-Br9 86°	0.8
3	C1-C2-C4-C5 72°; C2-C4-C5-O6 -7°; C4-C5-O7-C8 176°; C5-O7-C8-Br9 -84°	1.3
4	C1-C2-C4-C5 -177°; C2-C4-C5-O6 -98°; C4-C5-O7-C8 -173°; C5-O7-C8-Br9 179°	9.3
5	C1-C2-C4-C5 -174°; C2-C4-C5-O6 -99°; C4-C5-O7-C8 -175°; C5-O7-C8-Br9 -169°	9.4

C#CC/C(O)=C/C(=O)CCl

conformer	shape	energy above the lowest (kJ/mol)
1	C2-C3-C4-O5 180°; C3-C4-O5-H14 180°; C4-C6-C7-O8 0°; C6-C7-C9-Cl10 15°; hydrogen bond O5-H···O8 1.64 Å	0.0
2	C2-C3-C4-O5 66°; C3-C4-O5-H14 -179°; C4-C6-C7-O8 0°; C6-C7-C9-Cl10 -11°; hydrogen bond O5-H···O8 1.65 Å	6.6
3	C2-C3-C4-O5 69°; C3-C4-O5-H14 -179°; C4-C6-C7-O8 1°; C6-C7-C9-Cl10 -26°; hydrogen bond O5-H···O8 1.66 Å	6.7